Bond strengths (computed, gas phase, 298.15 K, from a machine-learned potential, ±0.02 eV)

**C=Cc1cc(CC)cs1**

bond,radicals formed,bond dissociation enthalpy (eV)
C-C,[CH]=C (vinyl radical) + CCc1c[c]sc1,5.278
C-H,C=Cc1cc(CC)[c]s1 + [H] (hydrogen atom),5.094
C-H,C=Cc1[c]c(CC)cs1 + [H] (hydrogen atom),4.994
C-H,[CH]=Cc1cc(CC)cs1 + [H] (hydrogen atom),4.845
C-C,C=Cc1c[c]cs1 + [CH2]C (ethyl radical),4.552
C-H,C=[C]c1cc(CC)cs1 + [H] (hydrogen atom),4.424
C-H,[CH2]Cc1csc(C=C)c1 + [H] (hydrogen atom),4.402
C-H,C=Cc1cc([CH]C)cs1 + [H] (hydrogen atom),3.808
C-C,[CH2]c1csc(C=C)c1 + [CH3] (methyl radical),3.361

**CC(=O)Nc1cnns1**

bond,radicals formed,bond dissociation enthalpy (eV)
C-H,CC(=O)Nc1[c]nns1 + [H] (hydrogen atom),5.044
C-N,CC([NH])=O + [c]1cnns1,4.967
C-H,[CH2]C(=O)Nc1cnns1 + [H] (hydrogen atom),4.247
N-H,CC(=O)[N]c1cnns1 + [H] (hydrogen atom),4.047
C-C,[CH3] (methyl radical) + O=[C]Nc1cnns1,3.982
C-N,C[C]=O (acetyl radical) + [NH]c1cnns1,3.581

**CC(=O)CC(C)c1ccccc1**

bond,radicals formed,bond dissociation enthalpy (eV)
C-H,CC(=O)CC(C)c1cc[c]cc1 + [H] (hydrogen atom),4.897
C-H,CC(=O)CC(C)c1c[c]ccc1 + [H] (hydrogen atom),4.876
C-H,CC(=O)CC(C)c1[c]cccc1 + [H] (hydrogen atom),4.848
C-H,[CH2]C(CC(C)=O)c1ccccc1 + [H] (hydrogen atom),4.400
C-C,C[CH]CC(C)=O + [c]1ccccc1 (phenyl radical),4.393
C-H,[CH2]C(=O)CC(C)c1ccccc1 + [H] (hydrogen atom),4.175
C-H,CC(=O)[CH]C(C)c1ccccc1 + [H] (hydrogen atom),3.999
C-H,C[C](CC(C)=O)c1ccccc1 + [H] (hydrogen atom),3.771
C-C,[CH3] (methyl radical) + CC(C[C]=O)c1ccccc1,3.673
C-C,C[C]=O (acetyl radical) + [CH2]C(C)c1ccccc1,3.647
C-C,CC(=O)C[CH]c1ccccc1 + [CH3] (methyl radical),3.352
C-C,[CH2]C(C)=O + C[CH]c1ccccc1,3.090

**CCNS(=O)(=O)CF**

bond,radicals formed,bond dissociation enthalpy (eV)
C-F,[CH2]S(=O)(=O)NCC + [F] (fluorine atom),4.731
C-H,[CH2]CNS(=O)(=O)CF + [H] (hydrogen atom),4.437
N-H,CC[N]S(=O)(=O)CF + [H] (hydrogen atom),4.407
C-H,CCNS(=O)(=O)[CH]F + [H] (hydrogen atom),4.361
C-H,C[CH]NS(=O)(=O)CF + [H] (hydrogen atom),4.087
C-N,[CH2]C (ethyl radical) + [NH]S(=O)(=O)CF,3.982
C-C,[CH3] (methyl radical) + [CH2]NS(=O)(=O)CF,3.716
N-S,CC[NH] + O=[S](=O)CF,3.311
C-S,CCN[S](=O)=O + [CH2]F,3.034

**C#Cc1oc(C(N)=O)cc1NC(C)=O**

bond,radicals formed,bond dissociation enthalpy (eV)
C-C,[C]#C + CC(=O)Nc1[c]oc(C(N)=O)c1,6.413
C-H,C#Cc1oc(C(N)=O)[c]c1NC(C)=O + [H] (hydrogen atom),5.301
C-H,[C]#Cc1oc(C(N)=O)cc1NC(C)=O + [H] (hydrogen atom),5.101
C-N,C#Cc1[c]cc(C(N)=O)o1 + CC([NH])=O,5.066
N-H,C#Cc1oc(C([NH])=O)cc1NC(C)=O + [H] (hydrogen atom),4.912
C-C,C#Cc1o[c]cc1NC(C)=O + N[C]=O,4.740
C-N,C#Cc1oc([C]=O)cc1NC(C)=O + [NH2] (amino radical),4.371
C-H,C#Cc1oc(C(N)=O)cc1NC([CH2])=O + [H] (hydrogen atom),4.248
N-H,C#Cc1oc(C(N)=O)cc1[N]C(C)=O + [H] (hydrogen atom),4.103
C-C,C#Cc1oc(C(N)=O)cc1N[C]=O + [CH3] (methyl radical),3.882
C-N,C#Cc1oc(C(N)=O)cc1[NH] + C[C]=O (acetyl radical),3.515

**FC(F)(F)OC1CCCc2ncoc2C1**

bond,radicals formed,bond dissociation enthalpy (eV)
C-F,[F] (fluorine atom) + F[C](F)OC1CCCc2ncoc2C1,5.548
C-H,FC(F)(F)OC1CCCc2n[c]oc2C1 + [H] (hydrogen atom),5.145
C-O,F[C](F)F + [O]C1CCCc2ncoc2C1,4.576
C-O,[O]C(F)(F)F + [CH]1CCCc2ncoc2C1,4.334
C-H,FC(F)(F)OC1[CH]CCc2ncoc2C1 + [H] (hydrogen atom),4.302
C-H,FC(F)(F)OC1C[CH]Cc2ncoc2C1 + [H] (hydrogen atom),4.300
C-H,FC(F)(F)O[C]1CCCc2ncoc2C1 + [H] (hydrogen atom),4.298
C-H,FC(F)(F)OC1CC[CH]c2ncoc2C1 + [H] (hydrogen atom),3.818
C-H,FC(F)(F)OC1[CH]c2ocnc2CCC1 + [H] (hydrogen atom),3.735

**C=CC1(C(N)=O)c2cc(C(C)=O)ccc2NC1OCC**

bond,radicals formed,bond dissociation enthalpy (eV)
C-H,C=CC1(C(N)=O)c2cc(C(C)=O)c[c]c2NC1OCC + [H] (hydrogen atom),4.946
N-H,C=CC1(C([NH])=O)c2cc(C(C)=O)ccc2NC1OCC + [H] (hydrogen atom),4.940
C-H,C=CC1(C(N)=O)c2[c]c(C(C)=O)ccc2NC1OCC + [H] (hydrogen atom),4.870
C-H,C=CC1(C(N)=O)c2cc(C(C)=O)[c]cc2NC1OCC + [H] (hydrogen atom),4.847
C-H,[CH]=CC1(C(N)=O)c2cc(C(C)=O)ccc2NC1OCC + [H] (hydrogen atom),4.842
C-H,C=[C]C1(C(N)=O)c2cc(C(C)=O)ccc2NC1OCC + [H] (hydrogen atom),4.729
C-H,[CH2]COC1Nc2ccc(C(C)=O)cc2C1(C=C)C(N)=O + [H] (hydrogen atom),4.449
C-N,C=CC1([C]=O)c2cc(C(C)=O)ccc2NC1OCC + [NH2] (amino radical),4.377
C-C,C=CC1(C(N)=O)c2c[c]ccc2NC1OCC + C[C]=O (acetyl radical),4.354
C-H,[CH2]C(=O)c1ccc2c(c1)C(C=C)(C(N)=O)C(OCC)N2 + [H] (hydrogen atom),4.196
C-H,C=CC1(C(N)=O)c2cc(C(C)=O)ccc2NC1O[CH]C + [H] (hydrogen atom),4.132
C-H,C=CC1(C(N)=O)[C](OCC)Nc2ccc(C(C)=O)cc21 + [H] (hydrogen atom),4.060
N-H,C=CC1(C(N)=O)c2cc(C(C)=O)ccc2[N]C1OCC + [H] (hydrogen atom),3.882
C-C,[CH2]OC1Nc2ccc(C(C)=O)cc2C1(C=C)C(N)=O + [CH3] (methyl radical),3.834
C-O,C=CC1(C(N)=O)c2cc(C(C)=O)ccc2NC1[O] + [CH2]C (ethyl radical),3.745
C-C,[CH]=C (vinyl radical) + CCOC1Nc2ccc(C(C)=O)cc2[C]1C(N)=O,3.671
C-C,C=CC1(C(N)=O)c2cc([C]=O)ccc2NC1OCC + [CH3] (methyl radical),3.664
C-O,C=CC1(C(N)=O)[CH]Nc2ccc(C(C)=O)cc21 + CC[O],3.613
C-C,C=C[C]1c2cc(C(C)=O)ccc2NC1OCC + N[C]=O,2.802